# Tautomers, computed (gas phase, 298.15 K, ±2 kJ/mol)

tautomer A,tautomer B,ΔH (A to B) (kJ/mol),ΔG (A to B) (kJ/mol)
CSc1ncc(Cc2ccccc2)[nH]1,CSc1nc(Cc2ccccc2)c[nH]1,-2.4,-2.6
CSc1ncc(Cl)[nH]1,CSc1nc(Cl)c[nH]1,-7.8,-7.7